Geometry, calculated (isolated molecules, Å, at the energy minimum)

21
C9H9NOS
C -1.101 3.543 1.304
H 0.652 -3.460 1.786
H 1.790 -3.799 -2.143
H -2.120 3.182 1.436
H 1.054 -1.484 -2.657
C -0.056 0.235 -0.849
S -0.005 2.124 1.220
C -0.813 1.328 -0.169
H -1.890 1.246 -0.022
C 0.394 -1.119 -0.633
C -0.190 1.331 -1.534
C 0.949 -1.885 -1.659
C 1.357 -3.178 -1.369
H -1.005 4.128 0.391
C 0.281 -1.685 0.635
N 1.252 -3.738 -0.159
H -0.799 4.132 2.166
C 0.724 -2.991 0.814
O -0.312 1.292 2.413
H -0.037 1.908 -2.426
H -0.124 -1.108 1.456

Structure: C[S@@](=O)[C@H]1C=C1c1ccncc1

11
C4H6S
C -0.129 0.416 -0.478
H 1.165 -1.259 -1.358
S -0.823 0.850 1.014
C 0.578 -0.372 -1.234
H -0.640 -1.470 1.617
H -0.834 0.764 -2.571
H -0.610 -0.380 3.020
C -0.243 -0.537 2.008
H 0.675 1.692 -2.128
C 0.018 0.858 -1.904
H 0.843 -0.563 2.014

Structure: CSC1=CC1